**Bonds broken and formed, calculated (gas phase, 298.15 K, bond dissociation enthalpies in kJ/mol, from a machine-learned potential, ±2 kJ/mol)**

NC(=O)c1ccc(O)cc1 + hydrogen chloride (Cl) → NC(=O)c1ccc(O)c(Cl)c1 + hydrogen ([H][H]); broken C-H in NC(=O)c1ccc(O)cc1 474.5, Cl-H in hydrogen chloride (Cl) 431.1; formed C-Cl in NC(=O)c1ccc(O)c(Cl)c1 412.2, H-H in hydrogen ([H][H]) 435.4; ΔH 905.6 - 847.6 = 58.0 kJ/mol

CCS(=O)(=O)NCc1ccccc1 + hydrogen sulfide (S) → SCc1ccccc1 + CCS(N)(=O)=O; broken C-N in CCS(=O)(=O)NCc1ccccc1 322.5, S-H in hydrogen sulfide (S) 380.5; formed C-S in SCc1ccccc1 260.7, N-H in CCS(N)(=O)=O 443.3; ΔH 703.0 - 704.0 = -1.0 kJ/mol

OCCC1C=C1c1ccc(Cl)cc1 + hydrogen fluoride (F) → OCCF + Clc1ccc(C2=CC2)cc1; broken C-C in OCCC1C=C1c1ccc(Cl)cc1 375.9, F-H in hydrogen fluoride (F) 570.3; formed C-F in OCCF 475.9, C-H in Clc1ccc(C2=CC2)cc1 413.3; ΔH 946.2 - 889.2 = 57.0 kJ/mol

NC(C(=O)NCC(=O)O)C1CC1 + hydrogen ([H][H]) → water (O) + NC(C(=O)NCC=O)C1CC1; broken O-C in NC(C(=O)NCC(=O)O)C1CC1 457.8, H-H in hydrogen ([H][H]) 435.4; formed O-H in water (O) 496.4, C-H in NC(C(=O)NCC=O)C1CC1 377.2; ΔH 893.2 - 873.6 = 19.6 kJ/mol

CSc1ccc2ccc(C#N)cc2n1 + hydrogen ([H][H]) → methanethiol (CS) + N#Cc1ccc2cccnc2c1; broken S-C in CSc1ccc2ccc(C#N)cc2n1 357.7, H-H in hydrogen ([H][H]) 435.4; formed S-H in methanethiol (CS) 360.3, C-H in N#Cc1ccc2cccnc2c1 446.4; ΔH 793.1 - 806.7 = -13.6 kJ/mol

SCCC(Cl)Cc1ccccc1 + ammonia (N) → aminomethylbenzene (NCc1ccccc1) + SCCCCl; broken C-C in SCCC(Cl)Cc1ccccc1 322.0, N-H in ammonia (N) 448.6; formed C-N in aminomethylbenzene (NCc1ccccc1) 305.6, C-H in SCCCCl 409.3; ΔH 770.6 - 714.9 = 55.7 kJ/mol